Relaxed molecules, computed positions (Å). Atoms in the order of the SMILES, hydrogens last

# CC(C)[C@H]1C(=O)N[C@H]1CN

{"atoms": ["C", "C", "C", "C", "C", "O", "N", "C", "C", "N", "H", "H", "H", "H", "H", "H", "H", "H", "H", "H", "H", "H", "H", "H"],
 "positions": [[-0.588, 1.659, -2.056], [0.159, 0.964, -0.921], [1.085, 1.948, -0.215], [-0.839, 0.364, 0.055], [-1.78, -0.748, -0.456], [-2.49, -0.905, -1.415], [-1.484, -1.545, 0.618], [-0.406, -0.692, 1.121], [0.954, -1.341, 0.981], [0.964, -2.563, 1.785], [0.116, 2.071, -2.778], [-1.259, 0.971, -2.566], [-1.186, 2.483, -1.662], [0.76, 0.158, -1.352], [1.807, 2.367, -0.915], [0.505, 2.774, 0.202], [1.638, 1.483, 0.601], [-1.423, 1.166, 0.513], [-1.601, -2.537, 0.742], [-0.566, -0.379, 2.155], [1.11, -1.626, -0.059], [1.739, -0.627, 1.255], [0.985, -2.335, 2.77], [1.796, -3.106, 1.597]]}

Bonds of each atom but hydrogen, with their lengths:
C1: C2 1.526, H11 1.089, H12 1.088, H13 1.092
C2: C1 1.526, C3 1.525, C4 1.519, H14 1.094
C3: C2 1.525, H15 1.089, H16 1.092, H17 1.090
C4: C2 1.519, C5 1.544, C8 1.562, H18 1.093
C5: C4 1.544, O6 1.204, N7 1.370
O6: C5 1.204
N7: C5 1.370, C8 1.464, H19 1.007
C8: C4 1.562, N7 1.464, C9 1.513, H20 1.092
C9: C8 1.513, N10 1.463, H21 1.090, H22 1.096
N10: C9 1.463, H23 1.011, H24 1.011

Double bond: C5=O6

# CS(=O)(=O)/C=N\CO

{"atoms": ["C", "S", "O", "O", "C", "N", "C", "O", "H", "H", "H", "H", "H", "H", "H"],
 "positions": [[-0.865, -0.64, -2.149], [-0.74, 0.152, -0.579], [-2.047, 0.223, 0.004], [0.032, 1.356, -0.75], [0.25, -1.029, 0.369], [0.855, -0.79, 1.446], [0.813, 0.57, 2.028], [1.798, 1.379, 1.47], [-1.425, 0.05, -2.776], [-1.406, -1.575, -2.038], [0.132, -0.794, -2.554], [0.279, -2.021, -0.077], [-0.188, 0.997, 1.915], [1.042, 0.46, 3.083], [1.471, 1.66, 0.608]]}

Bonds of each atom but hydrogen, with their lengths:
C1: S2 1.763, H9 1.088, H10 1.086, H11 1.087
S2: C1 1.763, O3 1.433, O4 1.440, C5 1.809
O3: S2 1.433
O4: S2 1.440
C5: S2 1.809, N6 1.258, H12 1.088
N6: C5 1.258, C7 1.480
C7: N6 1.480, O8 1.391, H13 1.094, H14 1.085
O8: C7 1.391, H15 0.964

Double bonds: S2=O3, S2=O4, C5=N6

C5=N6 Z: S2 and C7 on the same side

# NC[C@H](CO)N=O

{"atoms": ["N", "C", "C", "C", "O", "N", "O", "H", "H", "H", "H", "H", "H", "H", "H"],
 "positions": [[1.711, -0.139, -0.502], [0.862, 0.45, 0.537], [-0.527, -0.182, 0.506], [-1.243, 0.037, -0.828], [-0.674, -0.73, -1.862], [-1.32, 0.522, 1.543], [-1.666, -0.19, 2.455], [2.555, 0.404, -0.612], [1.996, -1.072, -0.233], [1.28, 0.35, 1.543], [0.758, 1.515, 0.329], [-0.489, -1.246, 0.749], [-1.234, 1.107, -1.063], [-2.283, -0.274, -0.735], [0.277, -0.554, -1.826]]}

Bonds of each atom but hydrogen, with their lengths:
N1: C2 1.465, H8 1.010, H9 1.012
C2: N1 1.465, C3 1.526, H10 1.094, H11 1.090
C3: C2 1.526, C4 1.530, N6 1.483, H12 1.092
C4: C3 1.530, O5 1.408, H13 1.096, H14 1.089
O5: C4 1.408, H15 0.968
N6: C3 1.483, O7 1.208
O7: N6 1.208

Double bond: N6=O7

C3 [C@H]: H12, C4, N6 anticlockwise seen from C2

# CC(=O)O[C@H](O)CC=O

{"atoms": ["C", "C", "O", "O", "C", "O", "C", "C", "O", "H", "H", "H", "H", "H", "H", "H", "H"],
 "positions": [[0.723, 1.03, 2.484], [0.019, 0.01, 1.646], [-0.756, -0.82, 2.056], [0.366, 0.11, 0.352], [-0.343, -0.794, -0.52], [0.03, -2.108, -0.29], [0.058, -0.418, -1.919], [-0.489, 0.909, -2.366], [-1.312, 1.546, -1.754], [0.38, 0.956, 3.509], [1.795, 0.854, 2.435], [0.531, 2.025, 2.087], [-1.405, -0.638, -0.339], [-0.342, -2.348, 0.566], [-0.303, -1.182, -2.611], [1.146, -0.41, -2.003], [-0.099, 1.278, -3.33]]}

Bonds of each atom but hydrogen, with their lengths:
C1: C2 1.496, H10 1.083, H11 1.087, H12 1.088
C2: C1 1.496, O3 1.207, O4 1.343
O3: C2 1.207
O4: C2 1.343, C5 1.442
C5: O4 1.442, O6 1.385, C7 1.503, H13 1.089
O6: C5 1.385, H14 0.964
C7: C5 1.503, C8 1.503, H15 1.092, H16 1.091
C8: C7 1.503, O9 1.207, H17 1.103
O9: C8 1.207

Double bonds: C2=O3, C8=O9

C5 [C@H]: H13, O6, C7 anticlockwise seen from O4

# CN(/C=C/CCO)CP(C)C

{"atoms": ["C", "N", "C", "C", "C", "C", "O", "C", "P", "C", "C", "H", "H", "H", "H", "H", "H", "H", "H", "H", "H", "H", "H", "H", "H", "H", "H", "H", "H"],
 "positions": [[1.568, -2.174, -1.059], [0.771, -1.111, -0.475], [-0.568, -1.424, -0.263], [-1.627, -0.612, -0.398], [-3.003, -1.009, 0.039], [-3.44, -0.204, 1.258], [-2.582, -0.405, 2.365], [1.065, 0.218, -0.971], [0.994, 1.461, 0.407], [2.611, 1.063, 1.176], [1.477, 2.937, -0.575], [1.38, -2.298, -2.133], [2.625, -1.96, -0.911], [1.334, -3.113, -0.559], [-0.719, -2.44, 0.086], [-1.498, 0.409, -0.737], [-3.021, -2.072, 0.29], [-3.727, -0.842, -0.763], [-4.432, -0.514, 1.584], [-3.489, 0.859, 0.997], [-1.692, -0.184, 2.075], [2.078, 0.217, -1.378], [0.386, 0.517, -1.782], [3.43, 1.119, 0.455], [2.811, 1.754, 1.994], [2.563, 0.056, 1.588], [2.351, 2.744, -1.201], [0.649, 3.249, -1.211], [1.706, 3.76, 0.1]]}

Bonds of each atom but hydrogen, with their lengths:
C1: N2 1.451, H12 1.097, H13 1.089, H14 1.089
N2: C1 1.451, C3 1.391, C8 1.449
C3: N2 1.391, C4 1.341, H15 1.085
C4: C3 1.341, C5 1.497, H16 1.084
C5: C4 1.497, C6 1.525, H17 1.092, H18 1.093
C6: C5 1.525, O7 1.415, H19 1.089, H20 1.096
O7: C6 1.415, H21 0.962
C8: N2 1.449, P9 1.857, H22 1.092, H23 1.099
P9: C8 1.857, C10 1.834, C11 1.837
C10: P9 1.834, H24 1.093, H25 1.089, H26 1.089
C11: P9 1.837, H27 1.092, H28 1.090, H29 1.089

Double bond: C3=C4

C3=C4 E: N2 and C5 on opposite sides

# CC(=O)O[C@H](C=O)CP(C)C

{"atoms": ["C", "C", "O", "O", "C", "C", "O", "C", "P", "C", "C", "H", "H", "H", "H", "H", "H", "H", "H", "H", "H", "H", "H", "H"],
 "positions": [[0.438, 2.529, 2.36], [0.509, 2.357, 0.876], [0.953, 3.15, 0.09], [-0.004, 1.158, 0.505], [-0.088, 0.96, -0.899], [-1.167, 1.84, -1.497], [-1.952, 2.481, -0.85], [-0.42, -0.501, -1.153], [0.911, -1.664, -0.603], [0.206, -3.199, -1.326], [0.421, -1.936, 1.145], [1.032, 3.388, 2.652], [-0.602, 2.691, 2.64], [0.786, 1.632, 2.865], [0.864, 1.223, -1.367], [-1.203, 1.824, -2.601], [-1.378, -0.751, -0.687], [-0.528, -0.641, -2.232], [-0.844, -3.331, -1.056], [0.771, -4.055, -0.962], [0.295, -3.174, -2.411], [-0.64, -2.169, 1.235], [1.002, -2.765, 1.547], [0.638, -1.046, 1.73]]}

Bonds of each atom but hydrogen, with their lengths:
C1: C2 1.496, H12 1.084, H13 1.089, H14 1.087
C2: C1 1.496, O3 1.202, O4 1.356
O3: C2 1.202
O4: C2 1.356, C5 1.420
C5: O4 1.420, C6 1.515, C8 1.520, H15 1.093
C6: C5 1.515, O7 1.202, H16 1.105
O7: C6 1.202
C8: C5 1.520, P9 1.851, H17 1.094, H18 1.093
P9: C8 1.851, C10 1.837, C11 1.836
C10: P9 1.837, H19 1.092, H20 1.088, H21 1.089
C11: P9 1.836, H22 1.090, H23 1.089, H24 1.087

Double bonds: C2=O3, C6=O7

C5 [C@H]: H15, C6, C8 anticlockwise seen from O4

# CC(C)[C@H]1C[C@@H]1/C=C/Oc1ccccc1

{"atoms": ["C", "C", "C", "C", "C", "C", "C", "C", "O", "C", "C", "C", "C", "C", "C", "H", "H", "H", "H", "H", "H", "H", "H", "H", "H", "H", "H", "H", "H", "H", "H", "H", "H"],
 "positions": [[2.185, 2.745, -2.415], [1.439, 1.438, -2.648], [2.377, 0.241, -2.545], [0.293, 1.297, -1.677], [-1.012, 1.988, -1.951], [-0.909, 0.482, -2.052], [-1.614, -0.369, -1.069], [-1.005, -0.944, -0.035], [-1.682, -1.794, 0.802], [-1.312, -1.792, 2.122], [-1.624, -2.937, 2.851], [-1.308, -2.995, 4.2], [-0.678, -1.922, 4.825], [-0.376, -0.785, 4.09], [-0.694, -0.708, 2.735], [1.513, 3.599, -2.498], [2.993, 2.873, -3.136], [2.624, 2.759, -1.415], [1.013, 1.458, -3.657], [1.842, -0.693, -2.722], [3.19, 0.313, -3.268], [2.819, 0.193, -1.548], [0.593, 1.256, -0.636], [-1.563, 2.387, -1.112], [-1.098, 2.551, -2.869], [-0.904, 0.102, -3.068], [-2.675, -0.543, -1.204], [0.052, -0.831, 0.174], [-2.108, -3.76, 2.346], [-1.55, -3.884, 4.764], [-0.431, -1.974, 5.876], [0.103, 0.058, 4.567], [-0.485, 0.191, 2.174]]}

Bonds of each atom but hydrogen, with their lengths:
C1: C2 1.523, H16 1.090, H17 1.090, H18 1.092
C2: C1 1.523, C3 1.524, C4 1.509, H19 1.095
C3: C2 1.524, H20 1.091, H21 1.090, H22 1.092
C4: C2 1.509, C5 1.502, C6 1.500, H23 1.084
C5: C4 1.502, C6 1.513, H24 1.080, H25 1.080
C6: C4 1.500, C5 1.513, C7 1.479, H26 1.085
C7: C6 1.479, C8 1.331, H27 1.084
C8: C7 1.331, O9 1.372, H28 1.083
O9: C8 1.372, C10 1.371
C10: O9 1.371, C11 1.393, C15 1.390
C11: C10 1.393, C12 1.387, H29 1.080
C12: C11 1.387, C13 1.392, H30 1.080
C13: C12 1.392, C14 1.387, H31 1.081
C14: C13 1.387, C15 1.394, H32 1.081
C15: C10 1.390, C14 1.394, H33 1.080

Double bond: C7=C8
Aromatic bonds: C10:C11, C10:C15, C11:C12, C12:C13, C13:C14, C14:C15

C7=C8 E: C6 and O9 on opposite sides

# COP(=O)(OC)c1cccc(CN(C)C)c1

{"atoms": ["C", "O", "P", "O", "O", "C", "C", "C", "C", "C", "C", "C", "N", "C", "C", "C", "H", "H", "H", "H", "H", "H", "H", "H", "H", "H", "H", "H", "H", "H", "H", "H", "H", "H"],
 "positions": [[2.624, 0.842, -2.737], [3.054, 1.283, -1.445], [1.952, 1.883, -0.467], [1.037, 2.826, -1.108], [2.865, 2.443, 0.689], [3.627, 3.632, 0.433], [1.151, 0.492, 0.304], [1.888, -0.569, 0.831], [1.225, -1.644, 1.409], [-0.164, -1.661, 1.462], [-0.911, -0.607, 0.935], [-2.415, -0.637, 1.009], [-2.966, -1.897, 0.534], [-4.384, -1.97, 0.836], [-2.751, -2.047, -0.894], [-0.243, 0.465, 0.353], [2.052, 1.626, -3.229], [2.014, -0.055, -2.643], [3.521, 0.615, -3.303], [2.982, 4.41, 0.032], [4.038, 3.943, 1.388], [4.431, 3.415, -0.266], [2.969, -0.551, 0.785], [1.79, -2.469, 1.819], [-0.686, -2.502, 1.899], [-2.824, 0.22, 0.448], [-2.726, -0.514, 2.05], [-4.779, -2.925, 0.495], [-4.537, -1.896, 1.912], [-4.957, -1.165, 0.348], [-3.138, -3.012, -1.219], [-1.687, -2.009, -1.115], [-3.254, -1.256, -1.472], [-0.798, 1.292, -0.074]]}

Bonds of each atom but hydrogen, with their lengths:
C1: O2 1.431, H17 1.088, H18 1.089, H19 1.085
O2: C1 1.431, P3 1.591
P3: O2 1.591, O4 1.462, O5 1.576, C7 1.781
O4: P3 1.462
O5: P3 1.576, C6 1.435
C6: O5 1.435, H20 1.087, H21 1.085, H22 1.087
C7: P3 1.781, C8 1.395, C16 1.395
C8: C7 1.395, C9 1.389, H23 1.082
C9: C8 1.389, C10 1.390, H24 1.081
C10: C9 1.390, C11 1.395, H25 1.082
C11: C10 1.395, C12 1.506, C16 1.391
C12: C11 1.506, N13 1.455, H26 1.103, H27 1.093
N13: C12 1.455, C14 1.452, C15 1.452
C14: N13 1.452, H28 1.088, H29 1.089, H30 1.102
C15: N13 1.452, H31 1.089, H32 1.087, H33 1.101
C16: C7 1.395, C11 1.391, H34 1.084

Double bond: P3=O4
Aromatic bonds: C7:C8, C7:C16, C8:C9, C9:C10, C10:C11, C11:C16